**Isomers, computed (isolated molecules, 298.15 K)**

**C11H14N2S (±1 kJ/mol)**

isomer: ΔH relative to the lowest isomer listed (kJ/mol)
- C=C[C@H](N)S/C=C\c1ccc(N)cc1: 4
- C=C[C@H](N)S/C=C/c1ccc(N)cc1: 0

**C16H16N6O2 (±4 kJ/mol)**

- O[C@H](c1cn[nH]c1)c1cc(CCCc2n[nH]c3cccnc23)no1: 38
- O=C(Nc1[nH]nnc1/N=C/c1ccc2cocc2c1)[C@H]1CCNC1: 0

**C18H17N3O3 (±1.4 kJ/mol)**

- C[C@]1(C(=O)OC(=O)c2ccc3ccnnc3c2)CCCC[C@H]1C#N: 6
- C[C@]1(C(=O)OC(=O)c2ccc3ccnnc3c2)CCCC[C@@H]1C#N: 0

**C7H7NOS2 (±0.9 kJ/mol)**

- O=C1N[C@H](S)[C@H]1c1cccs1: 2
- O=C1N[C@H](S)[C@@H]1c1cccs1: 0

**C7H9NO4 (±0.9 kJ/mol)**

- C=C(C)[C@H]1COC(=O)[C@H]1[N+](=O)[O-]: 1
- C=C(C)[C@H]1COC(=O)[C@@H]1[N+](=O)[O-]: 0

**C11H15NO3 (±1 kJ/mol)**

- COc1ccc(/C(CCCO)=N\O)cc1: 4
- COc1ccc(/C(CCCO)=N/O)cc1: 0